Isomers, calculated (isolated molecules, 298.15 K, from a machine-learned potential, ±1 kJ/mol):

C9H10O2

isomer: enthalpy above the lowest of these (kJ/mol)
CC#C/C=C/C=C/C(=O)OC: 0
CC#C/C=C\C=C\C(=O)OC: 0
CC#C/C=C\C=C/C(=O)OC: 6
CC#C/C=C/C=C\C(=O)OC: 6

C12H23NO2

CC(C)(C)[C@@H]1[C@H](N)CCC[C@]1(C)C(=O)O: 0
CC(C)(C)[C@@H]1[C@@H](N)CCC[C@@]1(C)C(=O)O: 3
CC(C)(C)[C@@H]1[C@H](N)CCC[C@@]1(C)C(=O)O: 11
CC(C)(C)[C@@H]1[C@@H](N)CCC[C@]1(C)C(=O)O: 21